One bond to hydrogen stretched or pressed: calculated positions (Å) and forces (kJ/mol/Å, ±0.9); atoms in the order of the SMILES, hydrogens last

molecule                        bond     relaxed length (Å)  length (Å)  force on H, away from its neighbour (kJ/mol/Å)  energy above the relaxed shape (kJ/mol)
C=CCC(=O)/C=C/[C@@H](O)OC(C)=O  C12–H25  1.083               1.408       -456.2                                          99.7
C=C/C=N/c1ccc(OC)cc1            C12–H23  1.081               1.297       -402.7                                          53.2

C=CCC(=O)/C=C/[C@@H](O)OC(C)=O

C1: at (-3.419, -0.194, -2.807); force (-0.7, -1.6, -0.5)
C2: at (-3.714, -0.285, -1.512); force (0.6, 0.9, 2.0)
C3: at (-3.347, 0.751, -0.488); force (-0.9, -0.6, -0.3)
C4: at (-2.332, 0.179, 0.483); force (-0.3, 0.7, -2.9)
O5: at (-2.635, -0.129, 1.617); force (-0.8, -0.6, 3.5)
C6: at (-0.954, -0.002, -0.048); force (0.3, 0.5, -1.4)
C7: at (0.030, -0.412, 0.750); force (3.0, -0.7, 0.4)
C8: at (1.433, -0.618, 0.292); force (-4.7, -0.1, -4.2)
O9: at (1.616, -0.123, -0.984); force (-0.8, 0.5, 2.9)
O10: at (2.266, 0.073, 1.254); force (6.5, 6.1, 7.8)
C11: at (3.583, -0.128, 1.078); force (33.1, -16.9, -12.8)
C12: at (4.395, 0.604, 2.100); force (359.8, -99.7, -25.9)
O13: at (4.033, -0.804, 0.183); force (-7.8, -0.6, -2.8)
H14: at (-3.692, -0.975, -3.501); force (0.0, 0.7, 0.6)
H15: at (-2.901, 0.669, -3.205); force (0.4, 0.9, -0.7)
H16: at (-4.231, -1.161, -1.138); force (0.2, 0.3, -0.5)
H17: at (-2.919, 1.622, -0.986); force (0.2, 0.2, -0.3)
H18: at (-4.218, 1.055, 0.090); force (0.3, -0.6, -0.5)
H19: at (-0.765, 0.220, -1.089); force (0.1, 0.0, -0.2)
H20: at (-0.175, -0.629, 1.790); force (-0.4, 0.1, 0.6)
H21: at (1.711, -1.673, 0.347); force (1.4, -0.6, 1.0)
H22: at (2.488, -0.421, -1.264); force (1.2, -0.7, -0.6)
H23: at (4.017, 0.395, 3.098); force (22.6, -8.6, 2.2)
H24: at (4.295, 1.674, 1.926); force (25.0, -2.2, -3.0)
H25: at (5.746, 0.224, 1.988); force (-438.0, 122.6, 35.5)

C=C/C=N/c1ccc(OC)cc1

C1: at (-0.750, 3.699, 3.454); force (0.2, -0.4, -1.0)
C2: at (-1.324, 3.066, 2.425); force (-1.1, 0.2, 0.4)
C3: at (-0.640, 2.017, 1.688); force (0.5, 0.5, 2.7)
N4: at (-1.205, 1.427, 0.704); force (-1.4, -0.1, 0.6)
C5: at (-0.469, 0.452, 0.000); force (7.2, 23.3, 10.8)
C6: at (-1.155, -0.653, -0.491); force (5.2, -0.8, -1.0)
C7: at (-0.495, -1.661, -1.186); force (1.1, -2.2, -0.7)
C8: at (0.872, -1.547, -1.427); force (-5.7, -3.1, -0.4)
O9: at (1.614, -2.465, -2.104); force (1.0, 3.0, 0.9)
C10: at (0.934, -3.608, -2.582); force (1.0, -1.3, 1.9)
C11: at (1.563, -0.422, -0.975); force (16.1, 18.7, 6.9)
C12: at (0.901, 0.565, -0.267); force (181.8, 287.1, 100.8)
H13: at (0.252, 3.443, 3.773); force (0.1, 0.2, -0.1)
H14: at (-1.260, 4.482, 3.994); force (-0.5, -0.6, 0.2)
H15: at (-2.325, 3.311, 2.094); force (0.3, 0.2, -0.1)
H16: at (0.369, 1.754, 2.023); force (-1.9, 0.2, -0.5)
H17: at (-2.218, -0.724, -0.308); force (0.6, 1.7, 0.7)
H18: at (-1.054, -2.515, -1.536); force (-0.2, 0.7, -0.2)
H19: at (1.683, -4.219, -3.073); force (-0.6, 0.8, -0.1)
H20: at (0.486, -4.172, -1.761); force (0.1, -0.3, -0.7)
H21: at (0.158, -3.336, -3.299); force (-0.9, 0.3, -0.9)
H22: at (2.617, -0.338, -1.200); force (-0.6, -1.1, -0.4)
H23: at (1.550, 1.620, 0.117); force (-201.8, -327.3, -119.7)